Bond dissociation enthalpy by substituent, computed (isolated molecules, 298.15 K, ±0.02 eV)

{"substituent": "phenyl", "molecule": "ClCCCCCc1ccccc1", "product": "ClCCC[CH]Cc1ccccc1 + [H]", "bond_dissociation_enthalpy_ev": 4.279}
{"substituent": "hydroxymethyl", "molecule": "OCCCCCCCl", "product": "OCC[CH]CCCCl + [H]", "bond_dissociation_enthalpy_ev": 4.281}
{"substituent": "cyclopropyl", "molecule": "ClCCCCCC1CC1", "product": "ClCCC[CH]CC1CC1 + [H]", "bond_dissociation_enthalpy_ev": 4.295}
{"substituent": "hydroxy", "molecule": "OCCCCCCl", "product": "OC[CH]CCCCl + [H]", "bond_dissociation_enthalpy_ev": 4.328}
{"substituent": "fluoro", "molecule": "FCCCCCCl", "product": "FC[CH]CCCCl + [H]", "bond_dissociation_enthalpy_ev": 4.332}

{"substituent": "cyclopropyl", "molecule": "CNC(=O)NCC1CC1", "product": "[CH3] + [NH]C(=O)NCC1CC1", "bond_dissociation_enthalpy_ev": 3.856}
{"substituent": "phenyl", "molecule": "CNC(=O)NCc1ccccc1", "product": "[CH3] + [NH]C(=O)NCc1ccccc1", "bond_dissociation_enthalpy_ev": 3.871}
{"substituent": "acetyl", "molecule": "CNC(=O)NCC(C)=O", "product": "[CH3] + CC(=O)CNC([NH])=O", "bond_dissociation_enthalpy_ev": 3.898}
{"substituent": "trifluoromethyl", "molecule": "CNC(=O)NCC(F)(F)F", "product": "[CH3] + [NH]C(=O)NCC(F)(F)F", "bond_dissociation_enthalpy_ev": 3.922}
{"substituent": "methoxy", "molecule": "CNC(=O)NCOC", "product": "[CH3] + COCNC([NH])=O", "bond_dissociation_enthalpy_ev": 3.940}

{"substituent": "4-methoxyphenyl", "molecule": "COc1ccc(CP(=O)(O)O)cc1", "product": "COc1ccc([CH]P(=O)(O)O)cc1 + [H]", "bond_dissociation_enthalpy_ev": 3.838}
{"substituent": "4-(trifluoromethyl)phenyl", "molecule": "O=P(O)(O)Cc1ccc(C(F)(F)F)cc1", "product": "O=P(O)(O)[CH]c1ccc(C(F)(F)F)cc1 + [H]", "bond_dissociation_enthalpy_ev": 3.918}
{"substituent": "dimethylphosphino", "molecule": "CP(C)CP(=O)(O)O", "product": "CP(C)[CH]P(=O)(O)O + [H]", "bond_dissociation_enthalpy_ev": 4.079}
{"substituent": "cyano", "molecule": "N#CCP(=O)(O)O", "product": "N#C[CH]P(=O)(O)O + [H]", "bond_dissociation_enthalpy_ev": 4.125}
{"substituent": "fluoromethyl", "molecule": "O=P(O)(O)CCF", "product": "O=P(O)(O)[CH]CF + [H]", "bond_dissociation_enthalpy_ev": 4.399}